Computed geometry (gas phase, Å, at the energy minimum)

28
C9H16O2S
C -2.352 -0.652 -0.947
C 0.678 0.724 2.181
H -1.218 -1.562 -2.480
H -0.366 0.901 -1.884
H -2.293 -0.080 3.024
C 0.036 0.709 0.800
H 3.574 -0.859 -0.931
H -1.114 -1.099 1.177
O -2.278 0.263 0.136
H 1.310 -0.157 2.327
C 3.380 0.055 -1.490
C -1.635 0.559 2.440
H -2.954 -1.519 -0.654
H -0.249 1.728 0.515
H 1.281 1.611 2.360
C -1.013 -1.136 -1.495
H -2.896 -0.114 -1.723
H 4.321 0.573 -1.656
H 0.758 -0.336 -2.410
O -0.398 0.685 3.128
S 2.330 1.166 -0.539
C -1.279 -0.019 1.083
C 0.870 0.107 -0.315
H -0.633 -1.961 -0.888
H -2.113 1.533 2.298
H 2.942 -0.187 -2.455
H 1.238 -0.873 0.008
C 0.072 -0.061 -1.609

Structure: CS[C@@H]1CCCO[C@@H]2COC[C@H]21

28
C9H16O2S
H -1.315 -2.133 0.206
H -1.196 0.112 -1.811
C -0.077 0.836 -0.124
C 0.634 -1.966 -1.334
H 1.417 -2.660 -1.639
C -0.881 -0.074 0.796
H 0.783 -0.780 -3.091
H -0.006 1.324 -2.219
H 0.673 -2.051 2.419
C 0.627 3.474 -0.602
H 1.582 3.259 -0.126
C -0.517 -1.581 0.710
H -1.362 1.001 2.666
H -0.332 -2.398 -1.623
C 0.834 -0.626 -2.010
O 0.710 -1.883 0.080
C -0.174 0.442 -1.600
H -0.865 -2.949 2.408
H 0.336 0.504 2.495
H -1.939 0.031 0.545
H 0.387 4.524 -0.454
H 0.694 3.279 -1.670
O -1.033 -0.991 2.940
S -0.693 2.524 0.167
H 1.843 -0.270 -1.786
H 0.971 0.822 0.190
C -0.395 -1.997 2.181
C -0.706 0.224 2.287

Structure: CS[C@@H]1CCCO[C@H]2COC[C@H]21

30
C8H15BF2O2S2
H -1.139 -0.301 -1.268
F -1.127 -2.720 0.378
O -1.247 -2.528 -2.856
C 0.370 -0.914 0.157
S 0.879 0.306 -2.339
C 0.920 0.384 0.785
C -0.699 -1.580 0.994
H 0.344 0.394 4.537
O 0.887 -2.948 -1.992
C -0.148 -0.762 -1.283
B -0.205 -2.142 -2.067
H 0.505 2.577 -2.761
H 1.576 2.669 -0.561
H -0.795 -0.242 3.341
H -0.361 -1.849 1.991
C 0.147 1.918 -1.970
H 0.789 -3.737 -2.529
H 0.017 3.475 -0.533
C 0.079 1.657 0.599
S 1.474 0.135 2.509
H 0.213 2.287 1.478
F -1.803 -0.782 1.119
H -0.935 1.827 -2.086
H 1.200 -1.625 0.146
H -1.977 -1.910 -2.859
H -0.365 1.478 3.338
C 0.008 0.471 3.506
C 0.498 2.496 -0.610
H 1.876 0.554 0.288
H -0.983 1.415 0.547

Structure: CS[C@@H]1CCCS[C@@H](B(O)O)[C@@H]1C(F)F